Effects of one substituent (computed, isolated molecules, 298.15 K, ±3 kJ/mol)

Bond dissociation enthalpy

| substituent | molecule | product | bond dissociation enthalpy (kJ/mol) |
| --- | --- | --- | --- |
| ethynyl | C#CCNC(=O)c1cccc(S)c1 | C#C[CH2] + [NH]C(=O)c1cccc(S)c1 | 340.3 |
| cyano | N#CCNC(=O)c1cccc(S)c1 | [CH2]C#N + [NH]C(=O)c1cccc(S)c1 | 349.8 |
| formyl | O=CCNC(=O)c1cccc(S)c1 | [CH2]C=O + [NH]C(=O)c1cccc(S)c1 | 370.6 |
| dimethylamino | CN(C)CNC(=O)c1cccc(S)c1 | [CH2]N(C)C + [NH]C(=O)c1cccc(S)c1 | 372.8 |
| acetyl | CC(=O)CNC(=O)c1cccc(S)c1 | [CH2]C(C)=O + [NH]C(=O)c1cccc(S)c1 | 379.5 |
| amino | NCNC(=O)c1cccc(S)c1 | [CH2]N + [NH]C(=O)c1cccc(S)c1 | 381.6 |
| carbamoyl | NC(=O)CNC(=O)c1cccc(S)c1 | [CH2]C(N)=O + [NH]C(=O)c1cccc(S)c1 | 388.9 |
| chloro | O=C(NCCl)c1cccc(S)c1 | [NH]C(=O)c1cccc(S)c1 + [CH2]Cl | 389.6 |
| H | CNC(=O)c1cccc(S)c1 | [CH3] + [NH]C(=O)c1cccc(S)c1 | 391.0 |
| bromo | O=C(NCBr)c1cccc(S)c1 | [NH]C(=O)c1cccc(S)c1 + [CH2]Br | 394.5 |
| methoxy | COCNC(=O)c1cccc(S)c1 | [CH2]OC + [NH]C(=O)c1cccc(S)c1 | 396.8 |
| ethyl | CCCNC(=O)c1cccc(S)c1 | [CH2]CC + [NH]C(=O)c1cccc(S)c1 | 397.4 |
| trifluoromethyl | O=C(NCC(F)(F)F)c1cccc(S)c1 | [NH]C(=O)c1cccc(S)c1 + [CH2]C(F)(F)F | 399.8 |
| isopropyl | CC(C)CNC(=O)c1cccc(S)c1 | [CH2]C(C)C + [NH]C(=O)c1cccc(S)c1 | 399.9 |
| tert-butyl | CC(C)(C)CNC(=O)c1cccc(S)c1 | [CH2]C(C)(C)C + [NH]C(=O)c1cccc(S)c1 | 402.9 |
| aminomethyl | NCCNC(=O)c1cccc(S)c1 | [CH2]CN + [NH]C(=O)c1cccc(S)c1 | 405.7 |
| hydroxy | O=C(NCO)c1cccc(S)c1 | [NH]C(=O)c1cccc(S)c1 + [CH2]O | 405.8 |
| benzyl | O=C(NCCc1ccccc1)c1cccc(S)c1 | [NH]C(=O)c1cccc(S)c1 + [CH2]Cc1ccccc1 | 405.9 |
| fluoro | O=C(NCF)c1cccc(S)c1 | [NH]C(=O)c1cccc(S)c1 + [CH2]F | 406.7 |
| acetoxy | CC(=O)OCNC(=O)c1cccc(S)c1 | [CH2]OC(C)=O + [NH]C(=O)c1cccc(S)c1 | 410.5 |

| substituent | molecule | product | bond dissociation enthalpy (kJ/mol) |
| --- | --- | --- | --- |
| cyclopropyl | CCOC(=O)c1cccc(C2CC2)c1 | CCOC(=O)c1c[c]cc(C2CC2)c1 + [H] | 470.9 |
| tert-butyl | CCOC(=O)c1cccc(C(C)(C)C)c1 | CCOC(=O)c1c[c]cc(C(C)(C)C)c1 + [H] | 470.9 |
| ethyl | CCOC(=O)c1cccc(CC)c1 | CCOC(=O)c1c[c]cc(CC)c1 + [H] | 471.7 |
| methyl | CCOC(=O)c1cccc(C)c1 | CCOC(=O)c1c[c]cc(C)c1 + [H] | 471.7 |
| acetamido | CCOC(=O)c1cccc(NC(C)=O)c1 | CCOC(=O)c1c[c]cc(NC(C)=O)c1 + [H] | 472.1 |
| methylthio | CCOC(=O)c1cccc(SC)c1 | CCOC(=O)c1c[c]cc(SC)c1 + [H] | 472.1 |
| vinyl | C=Cc1cccc(C(=O)OCC)c1 | C=Cc1c[c]cc(C(=O)OCC)c1 + [H] | 472.2 |
| hydroxy | CCOC(=O)c1cccc(O)c1 | CCOC(=O)c1c[c]cc(O)c1 + [H] | 472.6 |
| mercapto | CCOC(=O)c1cccc(S)c1 | CCOC(=O)c1c[c]cc(S)c1 + [H] | 472.6 |
| acetyl | CCOC(=O)c1cccc(C(C)=O)c1 | CCOC(=O)c1c[c]cc(C(C)=O)c1 + [H] | 472.7 |
| carbamoyl | CCOC(=O)c1cccc(C(N)=O)c1 | CCOC(=O)c1c[c]cc(C(N)=O)c1 + [H] | 473.2 |
| bromo | CCOC(=O)c1cccc(Br)c1 | CCOC(=O)c1c[c]cc(Br)c1 + [H] | 473.2 |
| formyl | CCOC(=O)c1cccc(C=O)c1 | CCOC(=O)c1c[c]cc(C=O)c1 + [H] | 473.3 |
| chloro | CCOC(=O)c1cccc(Cl)c1 | CCOC(=O)c1c[c]cc(Cl)c1 + [H] | 473.6 |
| acetoxy | CCOC(=O)c1cccc(OC(C)=O)c1 | CCOC(=O)c1c[c]cc(OC(C)=O)c1 + [H] | 473.6 |
| ethynyl | C#Cc1cccc(C(=O)OCC)c1 | C#Cc1c[c]cc(C(=O)OCC)c1 + [H] | 473.6 |
| fluoro | CCOC(=O)c1cccc(F)c1 | CCOC(=O)c1c[c]cc(F)c1 + [H] | 474.1 |
| carboxy | CCOC(=O)c1cccc(C(=O)O)c1 | CCOC(=O)c1c[c]cc(C(=O)O)c1 + [H] | 474.5 |
| methylsulfonyl | CCOC(=O)c1cccc(S(C)(=O)=O)c1 | CCOC(=O)c1c[c]cc(S(C)(=O)=O)c1 + [H] | 474.9 |
| nitro | CCOC(=O)c1cccc([N+](=O)[O-])c1 | CCOC(=O)c1c[c]cc([N+](=O)[O-])c1 + [H] | 476.1 |

Hydrogenation of the C=O bond with [H][H]

| substituent | molecule | product | reaction enthalpy (kJ/mol) |
| --- | --- | --- | --- |
| fluoro | CN(C)c1cccc(C(=O)CF)c1 | CN(C)c1cccc(C(O)CF)c1 | -72.3 |
| chloro | CN(C)c1cccc(C(=O)CCl)c1 | CN(C)c1cccc(C(O)CCl)c1 | -70.2 |
| bromo | CN(C)c1cccc(C(=O)CBr)c1 | CN(C)c1cccc(C(O)CBr)c1 | -67.8 |
| dimethylamino | CN(C)CC(=O)c1cccc(N(C)C)c1 | CN(C)CC(O)c1cccc(N(C)C)c1 | -66.9 |
| cyano | CN(C)c1cccc(C(=O)CC#N)c1 | CN(C)c1cccc(C(O)CC#N)c1 | -64.5 |
| ethynyl | C#CCC(=O)c1cccc(N(C)C)c1 | C#CCC(O)c1cccc(N(C)C)c1 | -61.7 |
| mercapto | CN(C)c1cccc(C(=O)CS)c1 | CN(C)c1cccc(C(O)CS)c1 | -61.5 |
| carboxy | CN(C)c1cccc(C(=O)CC(=O)O)c1 | CN(C)c1cccc(C(O)CC(=O)O)c1 | -61.2 |
| acetoxy | CC(=O)OCC(=O)c1cccc(N(C)C)c1 | CC(=O)OCC(O)c1cccc(N(C)C)c1 | -60.8 |
| phenyl | CN(C)c1cccc(C(=O)Cc2ccccc2)c1 | CN(C)c1cccc(C(O)Cc2ccccc2)c1 | -59.8 |
| methylthio | CSCC(=O)c1cccc(N(C)C)c1 | CSCC(O)c1cccc(N(C)C)c1 | -58.5 |
| amino | CN(C)c1cccc(C(=O)CN)c1 | CN(C)c1cccc(C(O)CN)c1 | -58.4 |
| carbamoyl | CN(C)c1cccc(C(=O)CC(N)=O)c1 | CN(C)c1cccc(C(O)CC(N)=O)c1 | -57.8 |
| acetamido | CC(=O)NCC(=O)c1cccc(N(C)C)c1 | CC(=O)NCC(O)c1cccc(N(C)C)c1 | -57.4 |
| cyclopropyl | CN(C)c1cccc(C(=O)CC2CC2)c1 | CN(C)c1cccc(C(O)CC2CC2)c1 | -54.6 |
| vinyl | C=CCC(=O)c1cccc(N(C)C)c1 | C=CCC(O)c1cccc(N(C)C)c1 | -53.8 |
| ethyl | CCCC(=O)c1cccc(N(C)C)c1 | CCCC(O)c1cccc(N(C)C)c1 | -50.5 |
| methyl | CCC(=O)c1cccc(N(C)C)c1 | CCC(O)c1cccc(N(C)C)c1 | -50.0 |
| H | CC(=O)c1cccc(N(C)C)c1 | CC(O)c1cccc(N(C)C)c1 | -49.3 |
| hydroxymethyl | CN(C)c1cccc(C(=O)CCO)c1 | CN(C)c1cccc(C(O)CCO)c1 | -48.3 |